**Computed reaction energies (gas phase, 298.15 K, ±3 kJ/mol)**

reaction	ΔH (kJ/mol)	Gibbs energy of reaction (kJ/mol)
NC(C(=O)OCCl)c1ccccc1 + O (water) -> NC(C(=O)O)c1ccccc1 + OCCl	3.6	-3.7
NC(C(=O)OCCl)c1ccccc1 + ClCl (chlorine) -> NC(C(=O)OCCl)c1cccc(Cl)c1 + Cl (hydrogen chloride)	-122.4	-119.3
NC(C(=O)OCCl)c1ccccc1 + C (methane) -> CC(=O)OCCl + NCc1ccccc1 (aminomethylbenzene)	21.2	5.0
NC(C(=O)OCCl)c1ccccc1 + ClCl (chlorine) -> NC(Cl)(C(=O)OCCl)c1ccccc1 + Cl (hydrogen chloride)	-128.6	-123.5
NC(C(=O)OCCl)c1ccccc1 + O (water) -> NC(C(=O)OCO)c1ccccc1 + Cl (hydrogen chloride)	-10.8	-7.2
NC(C(=O)OCCl)c1ccccc1 + ClCl (chlorine) -> NC(C(=O)OC(Cl)Cl)c1ccccc1 + Cl (hydrogen chloride)	-106.2	-102.3
NC(C(=O)OCCl)c1ccccc1 + O[N+](=O)[O-] (nitric acid) -> NC(C(=O)OCCl)c1cccc([N+](=O)[O-])c1 + O (water)	-126.0	-118.9
NC(C(=O)OCCl)c1ccccc1 + O[N+](=O)[O-] (nitric acid) -> NC(C(=O)OCCl)c1ccccc1[N+](=O)[O-] + O (water)	-114.5	-105.7
NC(C(=O)OCF)C(F)(F)F + O (water) -> NC(C(=O)O)C(F)(F)F + OCF	-2.4	-7.8
NC(C(=O)OCF)C(F)(F)F + C (methane) -> CC(N)C(=O)OCF + FC(F)F (fluoroform)	12.6	3.4
NC(C(=O)OCF)C(F)(F)F + ClCl (chlorine) -> NC(Cl)(C(=O)OCF)C(F)(F)F + Cl (hydrogen chloride)	-113.1	-108.4
NC(C(=O)OCF)C(F)(F)F + C (methane) -> CC(N)C(F)(F)F + O=COCF	11.3	2.5
NC(C(=O)OCF)C(F)(F)F + ClCl (chlorine) -> NC(C(=O)OC(F)Cl)C(F)(F)F + Cl (hydrogen chloride)	-116.7	-113.6
NC(C(=O)OCF)C1CC1 + C (methane) -> CC(=O)OCF + NCC1CC1 (aminomethylcyclopropane)	17.2	5.5
NC(C(=O)OCF)C1CC1 + O (water) -> NC(C(=O)O)C1CC1 + OCF	-1.1	-5.1
NC(C(=O)OCF)C1CC1 + ClCl (chlorine) -> NC(C(=O)OCF)C1CC1Cl + Cl (hydrogen chloride)	-113.6	-111.7
NC(C(=O)OCF)C1CC1 + C (methane) -> CC1CC1 (methylcyclopropane) + NCC(=O)OCF	20.0	9.1
NC(C(=O)OCF)C1CC1 + ClCl (chlorine) -> NC(C(=O)OC(F)Cl)C1CC1 + Cl (hydrogen chloride)	-119.0	-116.4
NC(C(=O)OCF)C1CC1 + [H][H] (hydrogen) -> CC(C)C(N)C(=O)OCF	-156.4	-123.0
NC(C(=O)OCF)C1CC1 + [H][H] (hydrogen) -> CCCC(N)C(=O)OCF	-153.1	-122.0
NC(C(=O)OCO)C(F)(F)F -> NC(C(=O)OC=O)C(F)(F)F + [H][H] (hydrogen)	68.2	28.5
NC(C(=O)OCO)C(F)(F)F + ClCl (chlorine) -> NC(C(=O)OC(O)Cl)C(F)(F)F + Cl (hydrogen chloride)	-120.3	-116.6
NC(C(=O)OCO)C(F)(F)F + O (water) -> NC(C(=O)O)C(F)(F)F + OCO	15.5	10.2
NC(C(=O)OCO)C(F)(F)F + C (methane) -> CC(=O)OCO + NCC(F)(F)F	-6.7	-19.1
NC(C(=O)OCO)C(F)(F)F + ClCl (chlorine) -> NC(Cl)(C(=O)OCO)C(F)(F)F + Cl (hydrogen chloride)	-113.0	-108.5
NC(C(=O)OCO)C(F)(F)F + C (methane) -> CC(F)(F)F + NCC(=O)OCO	-8.5	-17.7
NC(C(=O)OCO)C1CC1 + C (methane) -> CC1CC1 (methylcyclopropane) + NCC(=O)OCO	20.6	9.5
NC(C(=O)OCO)C1CC1 + [H][H] (hydrogen) -> CCCC(N)C(=O)OCO	-148.8	-117.0
NC(C(=O)OCO)C1CC1 + [H][H] (hydrogen) -> CC(C)C(N)C(=O)OCO	-159.0	-125.9
NC(C(=O)OCO)C1CC1 + C (methane) -> CC(N)C1CC1 + O=COCO	35.0	27.1
NC(C(=O)OCO)C1CC1 + ClCl (chlorine) -> NC(C(=O)OCO)C1(Cl)CC1 + Cl (hydrogen chloride)	-123.7	-120.5
NC(C(=O)OCO)C1CC1 -> NC(C(=O)OC=O)C1CC1 + [H][H] (hydrogen)	62.3	22.2
NC(C(=O)OCO)C1CC1 + O (water) -> NC(C(=O)O)C1CC1 + OCO	14.3	9.9
NC(C(=O)OCO)C1CC1 + ClCl (chlorine) -> NC(Cl)(C(=O)OCO)C1CC1 + Cl (hydrogen chloride)	-135.9	-131.7
NC(C(=O)OCO)c1ccccc1 -> NC(C(=O)OC=O)c1ccccc1 + [H][H] (hydrogen)	62.8	23.5
NC(C(=O)OCO)c1ccccc1 + C (methane) -> CC(N)c1ccccc1 + O=COCO	32.7	23.8
NC(C(=O)OCO)c1ccccc1 + C (methane) -> Cc1ccccc1 (toluene) + NCC(=O)OCO	13.4	-1.4
NC(C(=O)OCO)c1ccccc1 + O[N+](=O)[O-] (nitric acid) -> NC(C(=O)OCO)c1cccc([N+](=O)[O-])c1 + O (water)	-125.8	-118.1
NC(C(=O)OCO)c1ccccc1 + ClCl (chlorine) -> NC(C(=O)OCO)c1ccc(Cl)cc1 + Cl (hydrogen chloride)	-122.0	-119.1
NC(C(=O)OCO)c1ccccc1 + ClCl (chlorine) -> NC(C(=O)OCO)c1cccc(Cl)c1 + Cl (hydrogen chloride)	-122.4	-119.4
NC(C(=O)OCO)c1ccccc1 + ClCl (chlorine) -> NC(Cl)(C(=O)OCO)c1ccccc1 + Cl (hydrogen chloride)	-125.3	-120.7
NC(C(=O)OCO)c1ccccc1 + O[N+](=O)[O-] (nitric acid) -> NC(C(=O)OCO)c1ccccc1[N+](=O)[O-] + O (water)	-114.9	-106.5